Vibrations of C1CC[C@H]2CCCS[C@@H]2CNC1, C10H19NS, computed (isolated molecules, harmonic)

Frequencies (harmonic, cm-1): 87, 90, 160, 185, 196, 254, 268, 300, 313, 334, 378, 400, 419, 456, 496, 518, 580, 693, 700, 747, 785, 830, 831, 856, 860, 886, 916, 937, 985, 998, 1036, 1045, 1068, 1086, 1097, 1110, 1127, 1133, 1175, 1189, 1209, 1215, 1226, 1251, 1260, 1291, 1297, 1322, 1326, 1328, 1343, 1354, 1379, 1385, 1393, 1394, 1400, 1405, 1428, 1470, 1480, 1484, 1485, 1491, 1495, 1504, 1511, 1521, 2974, 2984, 3005, 3014, 3022, 3026, 3035, 3042, 3051, 3057, 3062, 3065, 3068, 3075, 3077, 3083, 3098, 3103, 3584
Zero-point energy: 745 kJ/mol
Entropy at 298.15 K (vibrations below 60 cm^-1 counted as 60): 432.8 J/(mol K)
Rotational constants (GHz): 1.440, 0.587, 0.455